Conformers, calculated (gas phase, atoms numbered as in the SMILES, hydrogens last, from a machine-learned potential, ±0.1 kcal/mol)

**C1CC[C@H]2SCCCS[C@H]2CSC1**

conformer	shape	ΔE (kcal/mol)
1	differs in other angles	0.00
2	differs in other angles	1.03
3	differs in other angles	3.85
4	differs in other angles	4.45
5	differs in other angles	4.48

**C1CC[C@H]2SCN[C@]2(CC[C@H]2CNCS2)CC1**

conformer	shape	ΔE (kcal/mol)
1	N7-C8-C9-C10 -58°; C8-C9-C10-C11 171°; C9-C10-C11-C12 -179°	0.00
2	N7-C8-C9-C10 -55°; C8-C9-C10-C11 -169°; C9-C10-C11-C12 -54°	4.59
3	N7-C8-C9-C10 -45°; C8-C9-C10-C11 -67°; C9-C10-C11-C12 -173°	5.06
4	N7-C8-C9-C10 -56°; C8-C9-C10-C11 -177°; C9-C10-C11-C12 75°	5.08
5	N7-C8-C9-C10 -49°; C8-C9-C10-C11 -176°; C9-C10-C11-C12 178°	5.29

**C1CC[C@H]2SCN[C@]2(CC[C@@H]2CNCS2)CC1**

conformer	shape	ΔE (kcal/mol)
1	N7-C8-C9-C10 -57°; C8-C9-C10-C11 159°; C9-C10-C11-C12 57°	0.00
2	N7-C8-C9-C10 -57°; C8-C9-C10-C11 -179°; C9-C10-C11-C12 178°	0.25
3	N7-C8-C9-C10 -53°; C8-C9-C10-C11 87°; C9-C10-C11-C12 174°	0.74
4	N7-C8-C9-C10 -64°; C8-C9-C10-C11 76°; C9-C10-C11-C12 179°	2.23
5	N7-C8-C9-C10 -56°; C8-C9-C10-C11 -176°; C9-C10-C11-C12 -66°	2.35

**C1CC[C@H]2SCN[C@@]2(CC[C@H]2CNCS2)CC1**

conformer	shape	ΔE (kcal/mol)
1	N7-C8-C9-C10 53°; C8-C9-C10-C11 -173°; C9-C10-C11-C12 67°	0.00
2	N7-C8-C9-C10 69°; C8-C9-C10-C11 -66°; C9-C10-C11-C12 179°	0.53
3	N7-C8-C9-C10 61°; C8-C9-C10-C11 -179°; C9-C10-C11-C12 -178°	1.55
4	N7-C8-C9-C10 70°; C8-C9-C10-C11 -175°; C9-C10-C11-C12 -178°	1.66
5	N7-C8-C9-C10 -66°; C8-C9-C10-C11 -167°; C9-C10-C11-C12 -180°	2.90

**C1CC[C@H]2SCN[C@@H]2C1**

conformer	shape	ΔE (kcal/mol)
1	S5 on C4 equatorial; N7 on C8 equatorial	0.00
2	S5 on C4 equatorial; N7 on C8 equatorial	2.78
3	differs in other angles	5.39

**C1CC[C@H]2SCNCC[C@H]2C1**

conformer	shape	ΔE (kcal/mol)
1	S5 on C4 equatorial; C9 on C10 axial	0.00
2	differs in other angles	4.55
3	differs in other angles	5.37
4	differs in other angles	5.54
5	differs in other angles	6.27